## Reaction enthalpies from bond strengths, computed (gas phase, 298.15 K, bond dissociation enthalpies in kJ/mol, ±2 kJ/mol)

C=Cn1ccnn1 + O (water) -> OC=Cn1ccnn1 + [H][H] (hydrogen): ΔH 51.1 kJ/mol
  broken: C-H in C=Cn1ccnn1 472.6, O-H in O (water) 496.4
  formed: C-O in OC=Cn1ccnn1 482.5, H-H in [H][H] (hydrogen) 435.4

C=Cn1cnnc1 + OO (hydrogen peroxide) -> C=C(O)n1cnnc1 + O (water): ΔH -286.0 kJ/mol
  broken: C-H in C=Cn1cnnc1 461.2, O-O in OO (hydrogen peroxide) 209.5
  formed: C-O in C=C(O)n1cnnc1 460.3, H-O in O (water) 496.4